# Conformers, calculated (isolated molecules, atoms numbered as in the SMILES, hydrogens last, ±0.4 kJ/mol)

## C=Cc1snnc1O/C=C\CC(=O)[C@]12OCCCC[C@H]1CCCS2

{"conformer": "1", "shape": "C1-C2-C3-S4 6°; N6-C7-O8-C9 33°; C7-O8-C9-C10 165°; C9-C10-C11-C12 -115°; C10-C11-C12-O13 -70°; C12 on C14 axial; O15 on C14 equatorial; C19 on C20 axial", "energy_above_the_lowest_kj_per_mol": 0.0}
{"conformer": "2", "shape": "C1-C2-C3-S4 -176°; N6-C7-O8-C9 -13°; C7-O8-C9-C10 153°; C9-C10-C11-C12 -122°; C10-C11-C12-O13 -72°; C12 on C14 axial; O15 on C14 equatorial; C19 on C20 axial", "energy_above_the_lowest_kj_per_mol": 4.9}
{"conformer": "3", "shape": "C1-C2-C3-S4 173°; N6-C7-O8-C9 -8°; C7-O8-C9-C10 169°; C9-C10-C11-C12 124°; C10-C11-C12-O13 29°; C12 on C14 axial; O15 on C14 equatorial; C19 on C20 axial", "energy_above_the_lowest_kj_per_mol": 7.3}
{"conformer": "4", "shape": "C1-C2-C3-S4 -176°; N6-C7-O8-C9 16°; C7-O8-C9-C10 -167°; C9-C10-C11-C12 -87°; C10-C11-C12-O13 82°; C12 on C14 axial; O15 on C14 equatorial; C19 on C20 axial", "energy_above_the_lowest_kj_per_mol": 8.5}
{"conformer": "5", "shape": "C1-C2-C3-S4 1°; N6-C7-O8-C9 9°; C7-O8-C9-C10 -179°; C9-C10-C11-C12 -103°; C10-C11-C12-O13 18°", "energy_above_the_lowest_kj_per_mol": 15.5}

## C=Cc1snnc1O/C=C\CC(=O)[C@]12OCCCC[C@@H]1CCCS2

{"conformer": "1", "shape": "C1-C2-C3-S4 4°; N6-C7-O8-C9 13°; C7-O8-C9-C10 151°; C9-C10-C11-C12 -60°; C10-C11-C12-O13 122°; C12 on C14 axial; O15 on C14 equatorial; C19 on C20 equatorial", "energy_above_the_lowest_kj_per_mol": 0.0}
{"conformer": "2", "shape": "C1-C2-C3-S4 1°; N6-C7-O8-C9 20°; C7-O8-C9-C10 167°; C9-C10-C11-C12 -119°; C10-C11-C12-O13 -66°; C12 on C14 axial; O15 on C14 equatorial; C19 on C20 equatorial", "energy_above_the_lowest_kj_per_mol": 8.2}
{"conformer": "3", "shape": "C1-C2-C3-S4 -167°; N6-C7-O8-C9 16°; C7-O8-C9-C10 -168°; C9-C10-C11-C12 -82°; C10-C11-C12-O13 29°; C12 on C14 axial; O15 on C14 equatorial; C19 on C20 equatorial", "energy_above_the_lowest_kj_per_mol": 13.6}
{"conformer": "4", "shape": "C1-C2-C3-S4 -3°; N6-C7-O8-C9 -11°; C7-O8-C9-C10 -159°; C9-C10-C11-C12 51°; C10-C11-C12-O13 -108°", "energy_above_the_lowest_kj_per_mol": 18.4}
{"conformer": "5", "shape": "C1-C2-C3-S4 3°; N6-C7-O8-C9 22°; C7-O8-C9-C10 -151°; C9-C10-C11-C12 122°; C10-C11-C12-O13 172°; C12 on C14 axial; O15 on C14 equatorial; C19 on C20 equatorial", "energy_above_the_lowest_kj_per_mol": 21.9}

## CC(=O)O[C@H](C=O)CBr

{"conformer": "1", "shape": "C1-C2-O4-C5 -178°; C2-O4-C5-C6 -161°; O4-C5-C6-O7 -170°; O4-C5-C8-Br9 53°", "energy_above_the_lowest_kj_per_mol": 0.0}
{"conformer": "2", "shape": "C1-C2-O4-C5 176°; C2-O4-C5-C6 57°; O4-C5-C6-O7 -163°; O4-C5-C8-Br9 -60°", "energy_above_the_lowest_kj_per_mol": 1.3}
{"conformer": "3", "shape": "C1-C2-O4-C5 176°; C2-O4-C5-C6 -72°; O4-C5-C6-O7 -10°; O4-C5-C8-Br9 -68°", "energy_above_the_lowest_kj_per_mol": 3.3}
{"conformer": "4", "shape": "C1-C2-O4-C5 175°; C2-O4-C5-C6 -71°; O4-C5-C6-O7 -10°; O4-C5-C8-Br9 -175°", "energy_above_the_lowest_kj_per_mol": 3.6}
{"conformer": "5", "shape": "C1-C2-O4-C5 -177°; C2-O4-C5-C6 -76°; O4-C5-C6-O7 -88°; O4-C5-C8-Br9 -171°", "energy_above_the_lowest_kj_per_mol": 10.0}

## CC(=O)Nc1cc(N)cc(C2CC2)c1

{"conformer": "1", "shape": "C1-C2-N4-C5 177°; C2-N4-C5-C6 0°; C6-C7-N8-H20 155°; C9-C10-C11-C12 32°", "energy_above_the_lowest_kj_per_mol": 0.0}
{"conformer": "2", "shape": "C1-C2-N4-C5 177°; C2-N4-C5-C6 6°; C6-C7-N8-H20 -155°; C9-C10-C11-C12 146°", "energy_above_the_lowest_kj_per_mol": 0.2}
{"conformer": "3", "shape": "C1-C2-N4-C5 177°; C2-N4-C5-C6 -177°; C6-C7-N8-H20 28°; C9-C10-C11-C12 -145°", "energy_above_the_lowest_kj_per_mol": 1.2}
{"conformer": "4", "shape": "C1-C2-N4-C5 176°; C2-N4-C5-C6 -176°; C6-C7-N8-H20 157°; C9-C10-C11-C12 -37°", "energy_above_the_lowest_kj_per_mol": 3.1}
{"conformer": "5", "shape": "C1-C2-N4-C5 -177°; C2-N4-C5-C6 1°; C6-C7-N8-H20 -156°; C9-C10-C11-C12 -126°", "energy_above_the_lowest_kj_per_mol": 3.5}

## Oc1ccccc1C1CC1

{"conformer": "1", "shape": "H11-O1-C2-C3 174°; C6-C7-C8-C9 -44°", "energy_above_the_lowest_kj_per_mol": 0.0}
{"conformer": "2", "shape": "H11-O1-C2-C3 0°; C6-C7-C8-C9 -95°", "energy_above_the_lowest_kj_per_mol": 8.4}
{"conformer": "3", "shape": "H11-O1-C2-C3 178°; C6-C7-C8-C9 143°", "energy_above_the_lowest_kj_per_mol": 20.0}

## CC(=O)O/N=C/C=C\Cc1ccccc1

{"conformer": "1", "shape": "C1-C2-O4-N5 0°; C2-O4-N5-C6 -180°; N5-C6-C7-C8 -179°; C7-C8-C9-C10 -117°; C8-C9-C10-C11 -120°", "energy_above_the_lowest_kj_per_mol": 0.0}
{"conformer": "2", "shape": "C1-C2-O4-N5 -180°; C2-O4-N5-C6 179°; N5-C6-C7-C8 179°; C7-C8-C9-C10 -114°; C8-C9-C10-C11 63°", "energy_above_the_lowest_kj_per_mol": 1.5}
{"conformer": "3", "shape": "C1-C2-O4-N5 -177°; C2-O4-N5-C6 -178°; N5-C6-C7-C8 -179°; C7-C8-C9-C10 114°; C8-C9-C10-C11 116°", "energy_above_the_lowest_kj_per_mol": 1.6}